Geometry and vibrations (calculated, isolated molecules, Å, at the energy minimum):

**NCC1CCC(=O)CC1, C7H13NO**

22
NCC1CCC(=O)CC1 C7H13NO
N -0.15 -2.92 0.19
C 0.44 -1.77 0.86
C -0.15 -0.47 0.33
C 0.16 -0.27 -1.15
C -0.46 1.02 -1.69
C -0.04 2.21 -0.85
O 0.45 3.21 -1.34
C -0.24 2.04 0.64
C 0.36 0.73 1.13
H -1.11 -3.03 0.48
H 0.33 -3.77 0.46
H 0.32 -1.79 1.95
H 1.52 -1.77 0.66
H -1.24 -0.52 0.45
H -0.18 -1.13 -1.72
H 1.25 -0.22 -1.27
H -0.19 1.21 -2.72
H -1.55 0.94 -1.63
H -1.32 2.04 0.83
H 0.19 2.91 1.14
H 0.13 0.60 2.19
H 1.45 0.77 1.05

Harmonic vibrations (cm^-1): 65, 109, 161, 184, 219, 250, 350, 400, 426, 459, 495, 525, 694, 763, 775, 813, 865, 922, 935, 956, 1002, 1024, 1045, 1078, 1094, 1128, 1150, 1176, 1198, 1259, 1273, 1280, 1306, 1335, 1338, 1354, 1366, 1391, 1405, 1430, 1471, 1481, 1495, 1510, 1518, 1660, 1774, 2975, 2981, 3017, 3021, 3027, 3032, 3058, 3074, 3110, 3117, 3119, 3506, 3593
Zero-point energy: 123.7 kcal/mol
Entropy at 298.15 K (vibrations below 60 cm^-1 counted as 60): 389.6 J/(mol K)
Rotational constants (GHz): 3.724, 0.946, 0.810

**O=C(O)[C@H]1C[C@@H](Cc2ccccc2)CCC1=O, C14H16O3**

33
O=C(O)[C@H]1C[C@@H](Cc2ccccc2)CCC1=O C14H16O3
O 0.23 2.88 -3.86
C 0.16 3.33 -2.75
O 0.49 4.58 -2.47
C -0.31 2.43 -1.60
C 0.58 1.18 -1.52
C 0.07 0.18 -0.49
C 0.97 -1.06 -0.46
C 0.45 -2.14 0.45
C 1.03 -2.38 1.70
C 0.51 -3.34 2.55
C -0.60 -4.09 2.17
C -1.19 -3.86 0.93
C -0.66 -2.90 0.08
C -0.02 0.84 0.88
C -0.91 2.09 0.84
C -0.43 3.04 -0.22
O -0.13 4.19 0.04
H 0.34 4.73 -1.51
H -1.31 2.09 -1.89
H 1.60 1.49 -1.25
H 0.63 0.74 -2.51
H -0.93 -0.14 -0.79
H 1.06 -1.45 -1.48
H 1.97 -0.77 -0.14
H 1.90 -1.80 2.00
H 0.98 -3.52 3.51
H -1.00 -4.84 2.84
H -2.04 -4.44 0.63
H -1.12 -2.73 -0.89
H -0.42 0.14 1.62
H 0.98 1.12 1.21
H -1.93 1.79 0.59
H -0.93 2.61 1.79

Harmonic vibrations (cm^-1): 27, 34, 46, 56, 91, 132, 144, 196, 222, 273, 310, 336, 354, 400, 406, 411, 437, 469, 529, 579, 599, 629, 657, 712, 713, 736, 763, 782, 833, 836, 860, 862, 874, 910, 928, 934, 988, 996, 1005, 1006, 1019, 1047, 1051, 1075, 1090, 1111, 1115, 1145, 1150, 1174, 1199, 1201, 1235, 1257, 1265, 1278, 1286, 1305, 1328, 1333, 1350, 1355, 1370, 1391, 1398, 1402, 1474, 1478, 1487, 1491, 1496, 1509, 1533, 1632, 1654, 1744, 1829, 2998, 3020, 3024, 3031, 3036, 3043, 3077, 3096, 3110, 3125, 3165, 3170, 3186, 3196, 3208, 3443
Zero-point energy: 173.4 kcal/mol
Entropy at 298.15 K (vibrations below 60 cm^-1 counted as 60): 513.7 J/(mol K)
Rotational constants (GHz): 1.228, 0.204, 0.188

**O=C(O)[C@H]1C[C@@H](O)CCC1=O, C7H10O4**

21
O=C(O)[C@H]1C[C@@H](O)CCC1=O C7H10O4
O 1.46 2.22 0.60
C 1.13 1.74 -0.45
O 0.95 2.50 -1.53
C 0.94 0.24 -0.68
C 1.16 -0.57 0.60
C -0.10 -0.70 1.43
O -0.61 0.57 1.82
C -1.19 -1.38 0.62
C -1.56 -0.54 -0.59
C -0.40 0.02 -1.37
O -0.53 0.39 -2.52
H 0.60 1.95 -2.25
H 1.69 -0.02 -1.43
H 1.49 -1.58 0.33
H 1.96 -0.11 1.18
H 0.12 -1.30 2.32
H 0.13 1.19 1.91
H -2.07 -1.53 1.24
H -0.84 -2.37 0.32
H -2.11 0.34 -0.25
H -2.21 -1.07 -1.29

Harmonic vibrations (cm^-1): 57, 84, 144, 201, 221, 256, 348, 394, 414, 448, 467, 484, 556, 574, 600, 710, 732, 752, 772, 835, 866, 924, 969, 976, 1015, 1086, 1104, 1114, 1166, 1203, 1218, 1247, 1259, 1295, 1302, 1331, 1359, 1386, 1394, 1399, 1416, 1444, 1456, 1483, 1500, 1738, 1824, 3020, 3046, 3048, 3052, 3061, 3104, 3107, 3117, 3607, 3774
Zero-point energy: 107.9 kcal/mol
Entropy at 298.15 K (vibrations below 60 cm^-1 counted as 60): 405.4 J/(mol K)
Rotational constants (GHz): 1.557, 1.142, 0.801

**O=C(O)[C@H]1C[C@@H](S)CCC1=O, C7H10O3S**

21
O=C(O)[C@H]1C[C@@H](S)CCC1=O C7H10O3S
O 0.30 2.64 1.98
C 0.76 1.53 1.90
O 1.86 1.18 2.55
C 0.07 0.48 1.03
C -0.11 1.03 -0.40
C -0.93 0.09 -1.26
S -1.11 0.69 -2.96
C -0.27 -1.29 -1.33
C -0.06 -1.87 0.07
C 0.68 -0.90 0.95
O 1.70 -1.22 1.53
H 2.06 0.24 2.34
H -0.93 0.36 1.45
H -0.58 2.01 -0.33
H 0.87 1.17 -0.87
H -1.93 -0.02 -0.83
H -1.64 1.88 -2.65
H -0.88 -1.97 -1.93
H 0.69 -1.19 -1.83
H 0.49 -2.80 0.04
H -1.04 -2.06 0.53

Harmonic vibrations (cm^-1): 40, 89, 117, 154, 193, 205, 273, 287, 339, 344, 406, 428, 454, 575, 647, 690, 733, 777, 804, 856, 864, 881, 915, 930, 1003, 1011, 1064, 1090, 1104, 1140, 1178, 1212, 1264, 1273, 1285, 1289, 1312, 1349, 1376, 1387, 1395, 1468, 1477, 1495, 1510, 1748, 1830, 2705, 3029, 3034, 3040, 3044, 3054, 3102, 3121, 3127, 3457
Zero-point energy: 104.3 kcal/mol
Entropy at 298.15 K (vibrations below 60 cm^-1 counted as 60): 426.7 J/(mol K)
Rotational constants (GHz): 1.530, 0.634, 0.475

**O=C(O)[C@H]1CCC(=O)[C@@H](CO)C1, C8H12O4**

24
O=C(O)[C@H]1CCC(=O)[C@@H](CO)C1 C8H12O4
O -3.02 -1.36 0.34
C -1.94 -1.79 0.65
O -1.77 -3.05 1.11
C -0.63 -1.05 0.56
C 0.22 -1.64 -0.57
C 1.56 -0.92 -0.66
C 1.37 0.58 -0.78
O 1.90 1.23 -1.65
C 0.47 1.20 0.27
C 0.25 2.68 0.00
O 1.44 3.43 0.06
C -0.86 0.43 0.34
H -2.65 -3.46 1.12
H -0.11 -1.22 1.50
H -0.32 -1.53 -1.51
H 0.38 -2.71 -0.41
H 2.15 -1.26 -1.51
H 2.14 -1.11 0.25
H 0.99 1.10 1.23
H -0.24 2.81 -0.97
H -0.42 3.09 0.76
H 1.98 3.13 -0.68
H -1.47 0.85 1.15
H -1.42 0.58 -0.58

Harmonic vibrations (cm^-1): 31, 66, 89, 136, 169, 183, 230, 277, 294, 335, 366, 450, 476, 530, 541, 578, 604, 639, 704, 738, 745, 826, 896, 908, 960, 972, 1012, 1076, 1081, 1099, 1117, 1122, 1137, 1174, 1184, 1232, 1243, 1272, 1290, 1302, 1318, 1357, 1368, 1379, 1392, 1409, 1428, 1441, 1475, 1495, 1508, 1513, 1760, 1816, 3010, 3022, 3030, 3034, 3042, 3049, 3094, 3099, 3109, 3124, 3769, 3800
Zero-point energy: 125.7 kcal/mol
Entropy at 298.15 K (vibrations below 60 cm^-1 counted as 60): 443.3 J/(mol K)
Rotational constants (GHz): 1.881, 0.528, 0.443

**O=C1CC[C@H](Br)C[C@H]1Cc1ccccc1, C13H15BrO**

30
O=C1CC[C@H](Br)C[C@H]1Cc1ccccc1 C13H15BrO
O 0.38 1.71 -2.79
C 0.96 1.45 -1.76
C 2.25 2.13 -1.37
C 2.13 2.76 0.02
C 1.62 1.78 1.06
Br 3.00 0.43 1.43
C 0.33 1.11 0.62
C 0.43 0.44 -0.76
C -0.90 -0.16 -1.20
C -1.36 -1.26 -0.28
C -2.41 -1.06 0.61
C -2.81 -2.07 1.48
C -2.15 -3.29 1.48
C -1.10 -3.51 0.59
C -0.71 -2.50 -0.28
H 2.50 2.87 -2.13
H 3.04 1.37 -1.34
H 1.40 3.58 -0.03
H 3.08 3.19 0.33
H 1.49 2.27 2.02
H 0.02 0.37 1.36
H -0.44 1.88 0.59
H 1.18 -0.35 -0.68
H -1.65 0.62 -1.26
H -0.78 -0.55 -2.22
H -2.93 -0.11 0.62
H -3.63 -1.90 2.17
H -2.46 -4.08 2.16
H -0.59 -4.46 0.57
H 0.10 -2.67 -0.98

Harmonic vibrations (cm^-1): 25, 37, 50, 71, 103, 155, 199, 225, 268, 309, 320, 359, 411, 424, 442, 510, 522, 558, 603, 629, 630, 712, 741, 749, 788, 815, 855, 861, 879, 887, 928, 953, 986, 988, 1005, 1019, 1047, 1050, 1067, 1082, 1103, 1133, 1137, 1159, 1172, 1189, 1199, 1215, 1234, 1261, 1276, 1312, 1320, 1338, 1342, 1361, 1362, 1374, 1384, 1407, 1476, 1481, 1486, 1491, 1494, 1533, 1632, 1654, 1770, 3005, 3020, 3025, 3048, 3053, 3100, 3101, 3104, 3120, 3126, 3166, 3169, 3186, 3194, 3207
Zero-point energy: 157.5 kcal/mol
Entropy at 298.15 K (vibrations below 60 cm^-1 counted as 60): 493.9 J/(mol K)
Rotational constants (GHz): 0.651, 0.295, 0.231